Conformers of C=CO[C@@H](/C=C\OC)C(=C)C, computed (isolated molecules, atoms numbered as in the SMILES, hydrogens last, ±0.4 kJ/mol):

conformer: shape, relative energy (kJ/mol)
1: C1-C2-O3-C4 0°; C2-O3-C4-C5 77°; O3-C4-C5-C6 -127°; C5-C6-O7-C8 -179°; O3-C4-C9-C10 128°, 0.0
2: C1-C2-O3-C4 6°; C2-O3-C4-C5 159°; O3-C4-C5-C6 -135°; C5-C6-O7-C8 161°; O3-C4-C9-C10 -15°, 1.1
3: C1-C2-O3-C4 170°; C2-O3-C4-C5 171°; O3-C4-C5-C6 -143°; C5-C6-O7-C8 166°; O3-C4-C9-C10 127°, 4.9
4: C1-C2-O3-C4 171°; C2-O3-C4-C5 171°; O3-C4-C5-C6 -147°; C5-C6-O7-C8 173°; O3-C4-C9-C10 128°, 4.9